Conformers of C[C@H]1[C@@H]2CCC[C@H](C#N)[C@]12NC(=O)c1ccc2ccccc2c1, computed (gas phase, atoms numbered as in the SMILES, hydrogens last, ±0.4 kJ/mol)

conformer: shape | ΔE (kJ/mol)
1: C7-C10-N11-C12 68°; C10-N11-C12-O13 3°; N11-C12-C14-C15 -15° | 0.00
2: C7-C10-N11-C12 72°; C10-N11-C12-O13 10°; N11-C12-C14-C15 -150° | 9.89
3: C7-C10-N11-C12 -63°; C10-N11-C12-O13 -2°; N11-C12-C14-C15 21° | 10.40
4: C7-C10-N11-C12 -69°; C10-N11-C12-O13 4°; N11-C12-C14-C15 156° | 10.46
5: C7-C10-N11-C12 72°; C10-N11-C12-O13 6°; N11-C12-C14-C15 -19° | 10.81